## Calculated acidities (isolated molecules, 298.15 K, machine-learned potential, ±0.6 kcal/mol)

### NC(=O)C(O)C(=O)OCC1CC1

ion formed: atom, deprotonation enthalpy (kcal/mol)
- NC(=O)[C-](O)C(=O)OCC1CC1: C, 345.1
- [NH-]C(=O)C(O)C(=O)OCC1CC1: N, 347.7
- NC(=O)C([O-])C(=O)OCC1CC1: O, 355.1

### C#CC12CCCCC1NCC2

- [C-]#CC12CCCCC1NCC2: C, 374.0
- C#CC12CCCCC1[N-]CC2: N, 382.3

### Sc1ccc(S)cc1

- [S-]c1ccc(S)cc1: S, 334.6

### O=[N+]([O-])CC(c1cnno1)c1cccc2ccccc12

- O=[N+]([O-])[CH-]C(c1cnno1)c1cccc2ccccc12: C, 338.1

### O=CCC(O)c1ccc([N+](=O)[O-])cc1

- O=C[CH-]C(O)c1ccc([N+](=O)[O-])cc1: C, 341.5
- O=CCC([O-])c1ccc([N+](=O)[O-])cc1: O, 349.7

### CC(C)(C)CNC(=O)c1cccc(Br)c1

- CC(C)(C)C[N-]C(=O)c1cccc(Br)c1: N, 346.9